# Tautomeric equilibria, calculated (isolated molecules, 298.15 K, from a machine-learned potential, ±0.3 kcal/mol)

tautomer A: tautomer B; ΔH (A to B) (kcal/mol); ΔG (A to B) (kcal/mol); B at equilibrium (%)
N=CCC=C=O: NC=CC=C=O; -2.1; -2.0; 96
N=CCC#CO: NC=CC=C=O; -31.3; -30.7; >99
NC=CC#CO: NC=CC=C=O; -27.3; -26.9; >99